**Enthalpies of isomers, calculated (isolated molecules, 298.15 K)**

**C7H10OS (±0.4 kcal/mol)**

isomer,relative enthalpy (kcal/mol)
CCc1cocc1SC,0.0
C=C(C)C#CC[S@](C)=O,47.7

**C7H12 (±0.17 kcal/mol)**

isomer,relative enthalpy (kcal/mol)
C/C=C/C=C/CC,0.0
C/C=C\C=C\CC,1.2
C/C=C/C=C\CC,1.2
C/C=C\C=C/CC,2.6

**C9H16N2O (±0.2 kcal/mol)**

isomer,relative enthalpy (kcal/mol)
C1C[C@]23CC[C@H]2NCO[C@H]3CN1,0.0
C1C[C@]23CC[C@H]2NCO[C@@H]3CN1,1.8
C1C[C@]23CC[C@@H]2NCO[C@@H]3CN1,11.8
C1C[C@]23CC[C@@H]2NCO[C@H]3CN1,35.0

**C10H10F3NO4 (±0.3 kcal/mol)**

isomer,relative enthalpy (kcal/mol)
O=[N+]([O-])[C@H](O)[C@@H](O)Cc1ccc(C(F)(F)F)cc1,0.0
O=[N+]([O-])[C@H](O)[C@H](O)Cc1ccc(C(F)(F)F)cc1,0.1

**C8H10O6 (±0.2 kcal/mol)**

isomer,relative enthalpy (kcal/mol)
CC(=O)O[C@H]1COC(=O)[C@H]1CC(=O)O,0.0
CC(=O)O[C@H]1COC(=O)[C@@H]1CC(=O)O,0.1

**C13H16N4O2S (±0.9 kcal/mol)**

isomer,relative enthalpy (kcal/mol)
CNc1ccc2sc(NC(C)=O)nc2c1C(=O)CCN,0.0
CC(C)(C)Cc1c[nH]c(Oc2nc(S)cnc2C=O)n1,32.6
c1nc(O[C@H]2CC[C@H]3CSCC[C@@H]3O2)cc2n[nH]nc12,42.3
NN(CCS(=O)(=O)Nc1ccccc1)c1ccccn1,44.3